# Computed geometry (gas phase, Å, at the energy minimum)

29
C8H13F2NO4S
H 1.608 -1.464 2.620
F 0.000 -0.582 3.405
H 2.075 1.647 -1.477
H 0.619 0.492 -4.707
F -2.344 -1.302 1.962
O -0.694 1.373 -2.722
H -1.452 2.957 0.312
C -0.161 -2.197 1.686
C -1.452 -1.752 1.015
C 1.179 0.341 -3.790
S -1.185 -0.536 -0.280
N 0.948 -0.041 1.324
H 1.579 0.651 1.712
H 1.305 -0.728 -3.614
O 0.619 -2.933 0.775
C -0.112 0.662 0.653
C -1.851 2.236 1.021
H 2.174 0.776 -3.882
H -2.285 2.743 1.876
H 0.818 -2.343 0.039
C 0.432 0.950 -2.633
O -0.811 1.418 1.556
H 1.587 0.005 -1.079
O 0.460 1.547 -0.268
C 1.208 0.999 -1.326
H -0.422 -2.871 2.501
H -1.894 -2.610 0.509
C 0.657 -1.058 2.277
H -2.605 1.620 0.534
SMILES: CO[C@@]1(OCC(C)=O)N[C@@H](F)[C@H](O)[C@@H](F)S1

29
C8H13F2NO4S
H 1.994 0.035 0.067
O 0.128 0.350 -0.771
C 1.515 0.588 -0.747
H 3.195 3.590 -0.296
H 3.479 2.466 -1.644
H 3.797 1.939 0.002
O 0.306 -1.791 -1.372
H -0.899 -0.488 3.103
H -1.984 -0.524 -1.494
C -0.667 -0.082 2.121
C 3.139 2.554 -0.611
C -0.311 -0.939 -0.469
S 0.143 -1.430 1.244
C 1.721 2.068 -0.505
H -0.968 1.767 0.364
H 0.343 -3.644 -2.155
C -2.564 -0.531 0.460
C -0.042 -3.170 -1.259
H -2.693 0.593 2.242
H -3.454 -0.075 0.034
C -1.956 0.463 1.450
F -2.983 -1.640 1.195
H 1.983 0.286 -1.686
F 0.217 0.962 2.311
H -1.122 -3.289 -1.201
N -1.730 -0.953 -0.616
H 0.424 -3.616 -0.381
O -1.804 1.713 0.851
O 0.793 2.796 -0.239
SMILES: CO[C@@]1(OCC(C)=O)N[C@@H](F)[C@H](O)[C@H](F)S1

35
C11H13Cl2F3O6
C -1.744 -0.055 0.407
C -2.839 0.899 0.799
O 3.367 -0.537 -0.529
C -1.854 -0.520 -1.016
H -2.513 -0.567 -3.386
O -2.082 -1.639 -1.374
C -1.773 0.208 -3.230
Cl -0.233 -0.389 -3.900
C 3.971 -1.675 -0.933
H 1.131 1.303 3.499
H -1.172 -2.127 0.939
C 2.380 -0.020 -1.395
F 3.115 -2.693 -1.014
H 1.983 -0.794 -2.045
H 0.586 1.116 -1.176
F 4.897 -1.973 -0.042
H -2.053 2.355 2.131
C 1.302 0.596 -0.542
C -1.285 -1.149 1.381
O 0.684 -0.485 0.148
O -0.006 0.906 1.875
H -2.009 1.131 -3.741
H -3.791 2.009 2.319
O -1.643 0.516 -1.868
C -2.812 1.575 2.141
H 1.755 1.301 0.155
C 0.943 0.458 2.844
H -1.690 -1.106 2.381
H -2.550 0.889 2.942
Cl 3.070 1.252 -2.428
O -3.746 1.086 0.016
H 1.870 0.145 2.365
F 4.545 -1.552 -2.127
C -0.340 -0.087 0.988
H 0.536 -0.375 3.419
SMILES: CO[C@@]1(OC[C@@H](Cl)OC(F)(F)F)C[C@]1(C(C)=O)C(=O)OCCl

35
C11H13Cl2F3O6
O 1.490 1.742 1.644
C -2.258 -4.065 -0.131
O 2.227 0.221 -2.248
Cl 0.634 -3.768 1.536
H -3.090 0.172 0.992
F -2.727 -4.793 -1.122
C 0.061 3.940 1.692
H 1.182 -1.337 0.351
H 0.116 3.340 2.593
H -2.839 1.135 -0.483
H 3.595 1.945 -0.080
O -0.159 -1.010 -1.201
O 0.101 3.130 0.544
F -2.226 -4.806 0.972
H 0.047 1.150 -2.628
C -0.367 -2.790 0.431
O -1.155 0.320 0.417
H -2.729 -0.642 -0.547
H 3.345 0.371 0.629
C 0.878 2.022 0.650
C 3.439 0.894 -0.321
H -0.846 4.526 1.628
C -0.327 0.249 -0.686
Cl 1.431 5.069 1.719
H -1.067 -2.226 1.039
C -0.253 1.383 -1.617
F -3.115 -3.063 0.101
H 4.279 0.512 -0.892
H -0.915 2.219 -1.458
O -1.040 -3.611 -0.495
H 1.195 -2.508 -0.990
C 0.563 -1.891 -0.355
C 2.195 0.726 -1.148
C 0.872 1.204 -0.596
C -2.537 0.240 0.061
SMILES: CO[C@@]1(OC[C@H](Cl)OC(F)(F)F)C[C@@]1(C(C)=O)C(=O)OCCl